**Computed geometry (gas phase, Å, at the energy minimum)**

O=CN(O)c1ncc2ncc(F)cc2n1, C8H5FN4O2

20
O=CN(O)c1ncc2ncc(F)cc2n1 C8H5FN4O2
C 1.025 1.908 2.744
N -0.919 -0.366 -0.058
H -2.220 -2.316 -2.734
C 1.037 0.792 0.763
H 1.527 2.508 3.491
C -0.325 1.544 2.945
O -0.818 -2.544 -4.032
C -0.305 0.388 0.892
F -0.915 1.970 4.063
H 0.869 -1.579 -3.358
N -0.752 -1.444 -2.087
O -2.069 -1.809 -1.911
N 1.124 -0.354 -1.329
C 1.707 0.369 -0.410
C -0.177 -0.679 -1.086
C -1.014 0.790 2.044
H 2.742 0.651 -0.560
N 1.698 1.544 1.679
C -0.170 -1.880 -3.244
H -2.046 0.507 2.189

Rotational constants (GHz): 1.863, 0.308, 0.264

O=CN(c1nc[nH]n1)S(=O)(=O)[C@@H]1CC[C@@]2(O)[C@H](O)C[C@@]12F, C10H13FN4O5S

34
O=CN(c1nc[nH]n1)S(=O)(=O)[C@@H]1CC[C@@]2(O)[C@H](O)C[C@@]12F C10H13FN4O5S
C 0.428 1.786 1.909
H -0.019 -1.963 2.357
H -2.144 0.095 -5.623
O -0.167 -2.258 0.181
N -1.847 0.226 -4.673
C 2.208 -0.701 1.505
H 2.705 -0.461 -0.630
F -1.281 0.205 1.263
O -3.694 -0.794 -1.161
H 1.113 2.422 1.351
N -1.952 -0.788 -3.793
C 2.169 0.051 0.165
C 0.675 0.214 -0.159
H 2.164 -1.775 1.330
H 2.069 1.285 3.365
H -1.152 2.242 -4.600
O 0.234 1.002 4.229
C 0.071 0.465 1.210
H -0.125 0.111 4.314
H 2.596 1.049 0.262
C -1.494 -0.226 -2.695
C -1.331 1.315 -4.084
O 0.338 -1.331 2.991
C 0.938 -0.303 2.263
H -2.455 -1.731 0.156
S 0.062 -1.312 -0.868
H 0.459 0.984 -0.900
H -0.454 2.349 2.202
N -1.094 1.066 -2.812
O 0.886 -1.635 -1.981
N -1.436 -0.930 -1.479
H 3.110 -0.490 2.076
C 1.052 1.002 3.091
C -2.630 -1.169 -0.762

Rotational constants (GHz): 0.622, 0.203, 0.197

O=CN1C[C@@]1(S)C(F)(F)/C=C/[C@@H]1NC[C@H]2CCO[C@H]21, C12H16F2N2O2S

35
O=CN1C[C@@]1(S)C(F)(F)/C=C/[C@@H]1NC[C@H]2CCO[C@H]21 C12H16F2N2O2S
C 0.516 0.612 -0.132
H -0.876 -1.423 0.693
H 3.358 -3.575 1.921
H 4.566 -2.712 -0.008
C 0.321 -3.018 0.302
H 0.711 -3.486 -0.606
C -2.645 4.332 -0.861
H 1.144 -2.797 2.300
H 3.094 -2.732 -0.997
H 1.356 -1.041 -1.134
O 3.214 -1.266 0.470
H -2.775 5.048 -1.660
O -3.894 1.150 0.048
H -0.427 -3.686 0.723
C 2.768 -3.489 1.010
C -4.035 2.321 -0.200
C 3.487 -2.587 0.016
C -0.719 1.097 -0.033
F -1.702 2.817 1.201
N -0.284 -1.737 -0.069
C 0.857 -0.836 -0.179
H 1.821 -0.574 1.775
H -1.096 1.649 -2.795
C 1.478 -2.709 1.268
F 0.135 3.288 0.136
H -2.629 4.715 0.149
S -1.017 2.983 -2.717
H 1.358 1.294 -0.164
C 1.868 -1.253 0.924
C -1.812 3.111 -1.126
H 2.583 -4.489 0.618
H -4.870 2.922 0.185
H -1.603 0.473 -0.029
C -1.005 2.558 0.049
N -3.246 3.037 -1.083

Rotational constants (GHz): 0.726, 0.164, 0.154

O=CN1C[C@@]1(S)C(F)(F)/C=C/[C@H]1NC[C@H]2CCO[C@@H]21, C12H16F2N2O2S

35
O=CN1C[C@@]1(S)C(F)(F)/C=C/[C@H]1NC[C@H]2CCO[C@@H]21 C12H16F2N2O2S
F -2.991 -2.040 -0.902
C -1.608 0.199 -0.085
C 1.257 -3.817 0.368
O 0.180 2.492 -1.656
N -0.426 1.402 1.742
H 1.096 4.262 -2.143
H 2.063 2.815 -2.475
H -1.730 2.287 0.265
N -0.126 -3.788 0.415
C -1.030 -4.622 -0.349
C 0.256 1.887 -0.391
C 0.825 2.211 1.835
H 0.115 3.756 0.544
C -0.993 1.483 0.374
C -1.493 -0.954 0.566
H 1.685 1.547 1.936
H -2.147 0.237 -1.025
C 0.846 2.941 0.508
H 0.926 1.014 -0.420
H 0.656 -1.779 -1.541
H 2.850 2.674 -0.246
F -2.646 -2.916 1.061
C 2.022 3.376 -0.343
C -2.038 -2.237 0.044
C 1.387 3.285 -1.761
H 2.390 4.378 -0.132
O 1.943 -2.834 0.241
H -1.106 1.690 2.428
S -0.261 -2.580 -2.100
H -0.938 -1.020 1.492
H -0.610 -5.227 -1.141
H -1.857 -5.033 0.208
H 0.798 2.868 2.703
H 1.668 -4.822 0.535
C -0.961 -3.135 -0.555

Rotational constants (GHz): 0.569, 0.197, 0.187

O=CN1CC[C@@H](C(=O)Oc2cc3ccc(C(=O)O)nc3[nH]2)[C@@H]1NO, C14H14N4O6

38
O=CN1CC[C@@H](C(=O)Oc2cc3ccc(C(=O)O)nc3[nH]2)[C@@H]1NO C14H14N4O6
C 1.002 -0.682 -0.422
N -3.696 0.895 0.240
H 1.193 -2.808 -0.842
H 1.520 1.230 0.306
C 3.959 -2.516 0.539
H 5.077 1.627 2.088
H -2.148 2.887 -1.832
O 5.953 1.401 2.441
O -4.695 -0.624 1.594
O -0.336 1.751 -0.367
C -3.150 -0.097 -0.658
C 4.977 -0.555 1.496
C -2.848 2.097 -1.578
H -3.990 -1.642 -3.059
N 3.947 0.247 1.203
C 2.866 -1.713 0.215
H -2.662 -0.900 -0.102
H -2.082 0.238 -2.496
H -4.762 1.383 1.924
H -4.895 -1.034 -0.812
C 5.027 -1.918 1.189
C -4.427 0.530 1.318
C -2.187 0.720 -1.527
C 1.606 -1.906 -0.429
O -0.227 -0.433 -0.960
O -3.693 -1.771 -2.156
N -4.240 -0.627 -1.476
C 2.943 -0.346 0.581
H -3.647 2.069 -2.315
H -2.710 2.744 0.490
H 5.910 -2.471 1.471
H 3.977 -3.569 0.294
O 7.128 -0.491 2.514
C 6.130 0.097 2.197
C -0.826 0.781 -0.883
C -3.432 2.275 -0.177
N 1.787 0.270 0.176
H -4.349 2.861 -0.183

Rotational constants (GHz): 0.578, 0.091, 0.087

O=CN1CC[C@@H](C(=O)Oc2cc3ccc(C(=O)O)nc3[nH]2)[C@H]1NO, C14H14N4O6

38
O=CN1CC[C@@H](C(=O)Oc2cc3ccc(C(=O)O)nc3[nH]2)[C@H]1NO C14H14N4O6
N -3.194 1.374 -2.954
C 4.138 -3.007 4.074
H 5.826 -1.374 2.888
C -1.988 1.544 -0.966
H -3.771 0.539 -0.310
H -4.514 1.376 -4.525
H 0.134 -0.937 1.649
N -1.621 -0.431 -2.431
C -4.139 1.882 -1.964
C 4.539 -0.171 1.644
C 2.485 0.892 0.417
H -3.730 2.248 0.150
H -4.261 2.962 -2.073
C -3.478 1.534 -0.631
C -3.486 1.107 -4.243
C 2.255 -0.840 1.899
H -2.429 -1.523 -1.113
H -1.094 1.446 -2.973
O 0.150 1.150 -0.117
C 4.818 -1.170 2.561
O -2.694 0.615 -5.028
O -1.509 -0.193 0.641
N 2.489 -1.801 2.772
H -5.111 1.408 -2.078
C -1.131 0.719 -0.047
H -1.575 -0.705 -3.407
H 3.450 -4.343 5.149
O -2.761 -1.142 -1.932
O 3.084 -3.702 4.527
H 5.328 0.438 1.227
C 3.204 0.017 1.285
O 5.269 -3.224 4.436
C 3.778 -1.949 3.090
N 1.010 -0.500 1.427
C 1.173 0.532 0.543
H -1.600 2.562 -0.973
H 2.861 1.678 -0.213
C -1.905 0.990 -2.403

Rotational constants (GHz): 0.718, 0.086, 0.084